## Electron affinities of radicals, computed (isolated molecules, 298.15 K, ±0.018 eV)

| radical | anion | electron affinity (eV) |
| --- | --- | --- |
| [CH2]C(=O)OC1CN(SC)CCO1 | [CH2-]C(=O)OC1CN(SC)CCO1 | 2.016 |
| [CH2]S(=O)C=CO | [CH2-]S(=O)C=CO | 2.222 |
| CS(=O)C=C[O] | CS(=O)C=C[O-] | 2.717 |